Effects of one substituent, calculated (isolated molecules, 298.15 K, from a machine-learned potential, ±0.6 kcal/mol)

Addition of methanol to the carbonyl group with CO:

substituent: molecule | product | reaction enthalpy (kcal/mol)
methylsulfonyl: CS(=O)(=O)CC(=O)CC(=O)OO | COC(O)(CC(=O)OO)CS(C)(=O)=O | -15.1
carbamoyl: NC(=O)CC(=O)CC(=O)OO | COC(O)(CC(N)=O)CC(=O)OO | -14.5
methoxycarbonyl: COC(=O)CC(=O)CC(=O)OO | COC(=O)CC(O)(CC(=O)OO)OC | -13.7
cyano: N#CCC(=O)CC(=O)OO | COC(O)(CC#N)CC(=O)OO | -13.2
hydroxymethyl: O=C(CCO)CC(=O)OO | COC(O)(CCO)CC(=O)OO | -12.4
H: CC(=O)CC(=O)OO | COC(C)(O)CC(=O)OO | -10.7
isopropyl: CC(C)CC(=O)CC(=O)OO | COC(O)(CC(=O)OO)CC(C)C | -8.7

Hydrogenation of the C=O bond with [H][H]:

methylsulfonyl: CS(=O)(=O)CC(=O)C(=O)O | CS(=O)(=O)CC(O)C(=O)O | -23.6
fluoro: O=C(O)C(=O)CF | O=C(O)C(O)CF | -23.5
chloro: O=C(O)C(=O)CCl | O=C(O)C(O)CCl | -23.3
phenoxy: O=C(O)C(=O)COc1ccccc1 | O=C(O)C(O)COc1ccccc1 | -23.2
methoxy: COCC(=O)C(=O)O | COCC(O)C(=O)O | -23.1
amino: NCC(=O)C(=O)O | NCC(O)C(=O)O | -22.7
trifluoromethyl: O=C(O)C(=O)CC(F)(F)F | O=C(O)C(O)CC(F)(F)F | -21.6
4-nitrophenyl: O=C(O)C(=O)Cc1ccc([N+](=O)[O-])cc1 | O=C(O)C(O)Cc1ccc([N+](=O)[O-])cc1 | -21.3
oxiranyl: O=C(O)C(=O)CC1CO1 | O=C(O)C(O)CC1CO1 | -21.3
4-chlorophenyl: O=C(O)C(=O)Cc1ccc(Cl)cc1 | O=C(O)C(O)Cc1ccc(Cl)cc1 | -20.6
4-fluorophenyl: O=C(O)C(=O)Cc1ccc(F)cc1 | O=C(O)C(O)Cc1ccc(F)cc1 | -20.5
propargyl: C#CCCC(=O)C(=O)O | C#CCCC(O)C(=O)O | -20.2
hydroxymethyl: O=C(O)C(=O)CCO | O=C(O)C(O)CCO | -19.8
4-methoxyphenyl: COc1ccc(CC(=O)C(=O)O)cc1 | COc1ccc(CC(O)C(=O)O)cc1 | -19.2
carboxymethyl: O=C(O)CCC(=O)C(=O)O | O=C(O)CCC(O)C(=O)O | -19.2
ethyl: CCCC(=O)C(=O)O | CCCC(O)C(=O)O | -19.0
methyl: CCC(=O)C(=O)O | CCC(O)C(=O)O | -18.9
H: CC(=O)C(=O)O (pyruvic acid) | CC(O)C(=O)O | -18.9
tert-butyl: CC(C)(C)CC(=O)C(=O)O | CC(C)(C)CC(O)C(=O)O | -18.1
2-hydroxyethyl: O=C(O)C(=O)CCCO | O=C(O)C(O)CCCO | -17.4
silyl: O=C(O)C(=O)C[SiH3] | O=C(O)C(O)C[SiH3] | -16.6